Computed tautomeric equilibria (gas phase, 298.15 K, machine-learned potential, ±0.5 kcal/mol)

tautomer A	tautomer B	ΔH (A to B) (kcal/mol)	ΔG (A to B) (kcal/mol)	B at equilibrium (%)
CC(=O)OCN(C)C(O)C=S	CC(=O)OCN(C)C(=O)CS	-27.1	-27.2	>99
C=C(O)OCN(C)C(O)=CS	CC(=O)OCN(C)C(=O)CS	-42.9	-43.4	>99
C=C(O)OCN(C)C(O)C=S	CC(=O)OCN(C)C(=O)CS	-52.6	-54.2	>99
C=C(O)OCN(C)C(=O)CS	CC(=O)OCN(C)C(=O)CS	-25.1	-26.2	>99
CC(=O)CN=C(O)OCC#N	CC(=O)CNC(=O)OCC#N	-18.6	-20.3	>99
CC(O)=CNC(=O)OCC#N	CC(=O)CNC(=O)OCC#N	-9.1	-9.5	>99
CC(O)=CN=C(O)OCC#N	CC(=O)CNC(=O)OCC#N	-23.9	-25.1	>99
C=C(O)CN=C(O)OCC#N	CC(=O)CNC(=O)OCC#N	-31.4	-33.2	>99
CNC=C(O)O	CNCC(=O)O	-21.4	-21.0	>99